Conformers, computed (isolated molecules, atoms numbered as in the SMILES, hydrogens last, ±0.4 kJ/mol):

CO/N=C/N1CC[C@](Cl)(OC(F)(F)F)[C@H](C(O)(O)S(C)(=O)=O)C1

conformer	shape	energy above the lowest (kJ/mol)
1	C1-O2-N3-C4 178°; N3-C4-N5-C6 -135°; C7-C8-O10-C11 39°; C8-O10-C11-F12 47°; C8-C15-C16-O17 68°; hydrogen bond O17-H···O10 1.87 Å	0.0
2	C1-O2-N3-C4 -178°; N3-C4-N5-C6 10°; C7-C8-O10-C11 41°; C8-O10-C11-F12 165°; C8-C15-C16-O17 -100°; hydrogen bond O17-H···O22 2.19 Å; hydrogen bond O18-H···O10 2.20 Å	2.3
3	C1-O2-N3-C4 -179°; N3-C4-N5-C6 -10°; C7-C8-O10-C11 42°; C8-O10-C11-F12 45°; C8-C15-C16-O17 -100°; hydrogen bond O17-H···O22 2.17 Å; hydrogen bond O18-H···O10 2.20 Å	7.3
4	C1-O2-N3-C4 -178°; N3-C4-N5-C6 -9°; C7-C8-O10-C11 44°; C8-O10-C11-F12 -76°; C8-C15-C16-O17 -90°	7.7

CO/N=C/NN(c1snnc1B(O)O)[C@](C)(O)OC

conformer	shape	energy above the lowest (kJ/mol)
1	C1-O2-N3-C4 -167°; N3-C4-N5-N6 -21°; C4-N5-N6-C7 -67°; N5-N6-C7-S8 140°; N10-C11-B12-O13 177°; hydrogen bond N5-H···O13 1.91 Å; hydrogen bond O14-H···N10 2.23 Å; hydrogen bond O17-H···N3 1.90 Å	0.0
2	C1-O2-N3-C4 -175°; N3-C4-N5-N6 18°; C4-N5-N6-C7 -116°; N5-N6-C7-S8 -58°; N10-C11-B12-O13 162°; hydrogen bond O13-H···N3 1.94 Å	21.5
3	C1-O2-N3-C4 174°; N3-C4-N5-N6 15°; C4-N5-N6-C7 89°; N5-N6-C7-S8 180°; N10-C11-B12-O13 36°; hydrogen bond N5-H···O14 1.98 Å	50.8
4	C1-O2-N3-C4 -174°; N3-C4-N5-N6 -133°; C4-N5-N6-C7 91°; N5-N6-C7-S8 86°; N10-C11-B12-O13 -14°	66.6

CO/N=C\NN(c1snnc1B(O)O)[C@](C)(O)OC

conformer	shape	energy above the lowest (kJ/mol)
1	C1-O2-N3-C4 -178°; N3-C4-N5-N6 165°; C4-N5-N6-C7 -78°; N5-N6-C7-S8 152°; N10-C11-B12-O13 -14°; hydrogen bond N5-H···O14 1.94 Å; hydrogen bond O13-H···N10 2.29 Å	0.0
2	C1-O2-N3-C4 178°; N3-C4-N5-N6 -154°; C4-N5-N6-C7 -133°; N5-N6-C7-S8 -98°; N10-C11-B12-O13 1°; hydrogen bond O13-H···N10 2.29 Å	3.3
3	C1-O2-N3-C4 180°; N3-C4-N5-N6 -155°; C4-N5-N6-C7 -133°; N5-N6-C7-S8 -60°; N10-C11-B12-O13 -1°	16.9

CO/N=C/c1c(C(=O)c2nnc[nH]2)noc1O

conformer	shape	energy above the lowest (kJ/mol)
1	C1-O2-N3-C4 179°; N3-C4-C5-C6 -180°; C5-C6-C7-O8 -2°; C6-C7-C9-N10 -179°; O15-C16-O17-H24 -180°; hydrogen bond N13-H···N14 2.06 Å; hydrogen bond O17-H···N3 1.90 Å	0.0
2	C1-O2-N3-C4 177°; N3-C4-C5-C6 -177°; C5-C6-C7-O8 145°; C6-C7-C9-N10 1°; O15-C16-O17-H24 179°; hydrogen bond O17-H···N3 1.87 Å	10.2
3	C1-O2-N3-C4 180°; N3-C4-C5-C6 178°; C5-C6-C7-O8 19°; C6-C7-C9-N10 14°; O15-C16-O17-H24 -180°; hydrogen bond O17-H···N3 1.93 Å	10.4